Bonds broken and formed, computed (isolated molecules, 298.15 K, bond dissociation enthalpies in kJ/mol, ±1.9 kJ/mol):

CSCC=C=O + chlorine (ClCl) -> hydrogen chloride (Cl) + CSC(Cl)C=C=O; broken H-C in CSCC=C=O 363.0, Cl-Cl in chlorine (ClCl) 242.0; formed H-Cl in hydrogen chloride (Cl) 431.1, C-Cl in CSC(Cl)C=C=O 290.4; ΔH 605.0 - 721.5 = -116.5 kJ/mol